Calculated positions (Å), a relaxed molecule. Atoms in the order of the SMILES, hydrogens last

O=C/C=C\CF

Positions:
O1 -1.323 -1.082 0.959
C2 -1.679 -0.076 0.376
C3 -0.760 0.801 -0.360
C4 0.552 0.550 -0.456
C5 1.267 -0.614 0.144
F6 2.610 -0.526 -0.195
H7 -2.739 0.222 0.379
H8 -1.180 1.677 -0.836
H9 1.186 1.229 -1.012
H10 1.187 -0.621 1.230
H11 0.880 -1.562 -0.228

Angles: O1–C2–C3 123°, C2–C3–C4 122°, C3–C4–C5 126°, C4–C5–F6 108°